Geometry of CO[C@]1(C(F)F)N[C@@H](N)[C@@H]1C(C)=O, C7H12F2N2O2 (calculated, gas phase, Å, at the energy minimum):

Rotational constants (GHz): 0.925, 0.754, 0.620

25
CO[C@]1(C(F)F)N[C@@H](N)[C@@H]1C(C)=O
C 1.6946 1.7962 -0.0653
O 0.7115 1.3938 0.8823
C 0.3196 0.0530 0.8239
C -0.3712 -0.1584 2.1616
F -0.7354 -1.4645 2.2970
F -1.5086 0.5722 2.2132
N 1.3615 -0.8990 0.4990
C 0.5685 -1.5525 -0.5654
N 0.2603 -2.9262 -0.2785
C -0.5226 -0.4732 -0.3832
C -0.8186 0.4665 -1.5271
C -1.7026 1.6379 -1.2037
O -0.3787 0.2631 -2.6383
H 1.3748 1.6072 -1.0907
H 1.8182 2.8644 0.0813
H 2.6356 1.2804 0.1065
H 0.2634 0.1150 3.0027
H 1.6922 -1.5127 1.2320
H 1.0619 -1.5049 -1.5341
H -0.4420 -3.0131 0.4439
H -0.0558 -3.4124 -1.1045
H -1.4714 -0.8863 -0.0358
H -2.6473 1.2841 -0.7895
H -1.8807 2.2280 -2.0971
H -1.2270 2.2416 -0.4302